# Electron affinities of radicals, computed (isolated molecules, 298.15 K, ±0.7 kcal/mol)

radical: anion, electron affinity (kcal/mol)
- CC1CCCCCCC1[N]C(=O)Nc1conn1: CC1CCCCCCC1[N-]C(=O)Nc1conn1, 71.1